Bonds broken and formed, computed (gas phase, 298.15 K, bond dissociation enthalpies in kcal/mol, ±0.4 kcal/mol)

C=CCC(C)Br + bromine, BrBr -> hydrogen bromide, Br + C=CC(Br)C(C)Br; broken H-C in C=CCC(C)Br 85.1, Br-Br in bromine, BrBr 46.0; formed H-Br in hydrogen bromide, Br 87.2, C-Br in C=CC(Br)C(C)Br 55.4; ΔH 131.1 - 142.6 = -11.5 kcal/mol

CC(=O)C(Br)CCl + hydrogen, [H][H] -> CC(=O)CCCl + hydrogen bromide, Br; broken C-Br in CC(=O)C(Br)CCl 61.8, H-H in hydrogen, [H][H] 104.1; formed C-H in CC(=O)CCCl 93.2, Br-H in hydrogen bromide, Br 87.2; ΔH 165.9 - 180.4 = -14.5 kcal/mol